Enthalpies of isomers (calculated, gas phase, 298.15 K):

C7H4F2N4O2 (±3 kJ/mol):

| isomer | relative enthalpy (kJ/mol) |
| --- | --- |
| O=[N+]([O-])c1ccnc2nc(C(F)F)[nH]c12 | 0 |
| O/N=C/c1ncc(C(F)F)c2onnc12 | 93 |

C14H19NOS (±1.1 kJ/mol):

| isomer | relative enthalpy (kJ/mol) |
| --- | --- |
| C(/CCOc1ccccc1)=N\[C@H]1CCCCS1 | 0 |
| C(/CCOc1ccccc1)=N/[C@H]1CCCCS1 | 14 |

C11H24N6O (±1.2 kJ/mol):

| isomer | relative enthalpy (kJ/mol) |
| --- | --- |
| C=C[C@H]1CN[C@]2(N)CC[C@@H](NN)[C@@H](NC)[C@]12NO | 0 |
| C=C[C@H]1CN[C@]2(N)CC[C@H](NN)[C@H](NC)[C@]12NO | 4 |
| C=C[C@H]1CN[C@]2(N)CC[C@H](NN)[C@H](NC)[C@@]12NO | 16 |
| C=C[C@H]1CN[C@]2(N)CC[C@@H](NN)[C@H](NC)[C@@]12NO | 25 |

C11H12O6 (±3 kJ/mol):

| isomer | relative enthalpy (kJ/mol) |
| --- | --- |
| O=C(O)CCOC(=O)OCOc1ccccc1 | 0 |
| COc1ccc(COC(=O)OCC(=O)O)cc1 | 25 |

C11H20F2N2Si (±3 kJ/mol):

| isomer | relative enthalpy (kJ/mol) |
| --- | --- |
| CC(C)(C[Si](C)(C)C)c1[nH]ncc1C(F)F | 0 |
| Cc1c[nH]c([Si](C)(C)C)c1N(C)CC(F)F | 13 |

C7H12O3 (±1.9 kJ/mol):

| isomer | relative enthalpy (kJ/mol) |
| --- | --- |
| O=C(O)[C@@H]1CC[C@@H](O)CC1 | 0 |
| CCCC(=O)OCC(C)=O | 56 |
| C=CC[C@H](O)CC(=O)OC | 117 |
| O=C(O)COCC1CCC1 | 160 |
| COCOC(=O)CC1CC1 | 189 |